**Reaction energies, computed (gas phase, 298.15 K, ±0.7 kcal/mol)**

| reaction | type | reaction enthalpy (kcal/mol) | Gibbs energy of reaction (kcal/mol) |
| --- | --- | --- | --- |
| O=[N+]([O-])c1ccc(CO)cn1 + O[N+](=O)[O-] -> O=[N+]([O-])c1cc(CO)cnc1[N+](=O)[O-] + O | nitration of the aromatic ring with nitric acid | -19.1 | -17.7 |
| O=[N+]([O-])c1ccc(CO)cn1 -> O=Cc1ccc([N+](=O)[O-])nc1 + [H][H] | loss of hydrogen from the alcohol | 16.3 | 8.0 |
| O=[N+]([O-])c1ccc(F)cn1 + ClCl -> O=[N+]([O-])c1ccc(F)c(Cl)n1 + Cl | chlorination of the aromatic ring | -27.3 | -26.7 |
| O=[N+]([O-])c1ccc(F)cn1 + O[N+](=O)[O-] -> O=[N+]([O-])c1ccc(F)c([N+](=O)[O-])n1 + O | nitration of the aromatic ring with nitric acid | -19.6 | -18.4 |